Vibrations (computed, isolated molecules, harmonic)

**N#CC(=O)/C=C\[C@H](O)c1ccc(N)cc1, C11H10N2O2**

Harmonic vibrations (cm^-1): 18, 38, 69, 82, 128, 149, 184, 201, 246, 263, 293, 303, 354, 361, 388, 414, 423, 445, 532, 558, 599, 609, 642, 650, 696, 746, 790, 828, 834, 846, 856, 877, 962, 980, 1009, 1032, 1044, 1072, 1096, 1124, 1145, 1196, 1219, 1223, 1277, 1305, 1311, 1356, 1372, 1377, 1454, 1475, 1556, 1632, 1655, 1663, 1673, 1726, 2267, 3080, 3166, 3172, 3175, 3190, 3196, 3202, 3572, 3676, 3832
Zero-point energy: 502 kJ/mol
Entropy at 298.15 K (vibrations below 60 cm^-1 counted as 60): 497.6 J/(mol K)
Rotational constants (GHz): 1.041, 0.323, 0.274

**N#C[C@H](O)/C=C/C(=O)CCO, C7H9NO3**

Harmonic vibrations (cm^-1): 30, 43, 81, 115, 137, 143, 180, 227, 265, 299, 341, 370, 426, 472, 514, 548, 591, 648, 693, 808, 871, 889, 907, 980, 1013, 1059, 1080, 1084, 1103, 1120, 1213, 1253, 1260, 1286, 1332, 1357, 1400, 1408, 1422, 1430, 1446, 1512, 1688, 1751, 2292, 3028, 3031, 3072, 3081, 3112, 3175, 3181, 3810, 3814
Zero-point energy: 409 kJ/mol
Entropy at 298.15 K (vibrations below 60 cm^-1 counted as 60): 454.0 J/(mol K)
Rotational constants (GHz): 2.643, 0.433, 0.388

**N#C[C@H](O)/C=C\C(=O)CN, C6H8N2O2**

Harmonic vibrations (cm^-1): 27, 74, 97, 138, 170, 192, 223, 236, 314, 354, 385, 474, 554, 598, 634, 690, 740, 760, 842, 892, 922, 950, 1000, 1021, 1089, 1114, 1175, 1180, 1239, 1315, 1348, 1379, 1395, 1435, 1459, 1486, 1671, 1680, 1745, 2285, 3027, 3072, 3099, 3167, 3188, 3511, 3588, 3648
Zero-point energy: 368 kJ/mol
Entropy at 298.15 K (vibrations below 60 cm^-1 counted as 60): 424.0 J/(mol K)
Rotational constants (GHz): 2.153, 0.879, 0.796

**N#C[C@H](O)/C=C/C(=O)c1ccc(N)cc1, C11H10N2O2**

Harmonic vibrations (cm^-1): 20, 33, 58, 95, 112, 127, 157, 219, 251, 270, 289, 344, 346, 371, 381, 414, 423, 488, 510, 531, 584, 605, 645, 652, 694, 751, 824, 829, 832, 856, 866, 902, 964, 997, 1007, 1024, 1036, 1079, 1088, 1098, 1148, 1200, 1243, 1259, 1307, 1324, 1328, 1348, 1364, 1381, 1422, 1471, 1559, 1622, 1650, 1669, 1682, 1724, 2290, 3079, 3177, 3180, 3183, 3196, 3210, 3215, 3586, 3695, 3813
Zero-point energy: 503 kJ/mol
Entropy at 298.15 K (vibrations below 60 cm^-1 counted as 60): 500.0 J/(mol K)
Rotational constants (GHz): 1.416, 0.253, 0.217